Proton affinities of CN(CC1CC1)C(=O)CC(C)(C)C, computed (gas phase, 298.15 K, ±2 kJ/mol)

{"ion_formed": "CN(CC1CC1)C(=[OH+])CC(C)(C)C", "atom": "O", "proton_affinity_kj_per_mol": 942}